Bond dissociation enthalpies (computed, gas phase, 298.15 K, some bonds left out, from a machine-learned potential, ±2 kJ/mol):

**CC(=O)OCC#CCC(F)(F)F**

bond: radicals formed | bond dissociation enthalpy (kJ/mol)
C-C: [CH3] + O=[C]OCC#CCC(F)(F)F | 397
C-O: C[C]=O + [O]CC#CCC(F)(F)F | 419
C-O: CC([O])=O + [CH2]C#CCC(F)(F)F | 312
C-C: [CH2]OC(C)=O + [C]#CCC(F)(F)F | 511
C-C: [C]#CCOC(C)=O + [CH2]C(F)(F)F | 528
C-C: [CH2]C#CCOC(C)=O + F[C](F)F | 367
C-F: CC(=O)OCC#CC[C](F)F + [F] | 534
C-H: [CH2]C(=O)OCC#CCC(F)(F)F + [H] | 413
C-H: CC(=O)O[CH]C#CCC(F)(F)F + [H] | 366
C-H: CC(=O)OCC#C[CH]C(F)(F)F + [H] | 385

**CC(=O)OC1CC(N)CCC1=O**

C-C: [CH3] + NC1CCC(=O)C(O[C]=O)C1 | 398
C-O: C[C]=O + NC1CCC(=O)C([O])C1 | 415
C-O: CC([O])=O + NC1C[CH]C(=O)CC1 | 338
C-N: CC(=O)OC1C[CH]CCC1=O + [NH2] | 362
C-H: [CH2]C(=O)OC1CC(N)CCC1=O + [H] | 414
C-H: CC(=O)O[C]1CC(N)CCC1=O + [H] | 377
C-H: CC(=O)OC1[CH]C(N)CCC1=O + [H] | 421
C-H: CC(=O)OC1C[C](N)CCC1=O + [H] | 382
N-H: CC(=O)OC1CC([NH])CCC1=O + [H] | 424
C-H: CC(=O)OC1CC(N)[CH]CC1=O + [H] | 418
C-H: CC(=O)OC1CC(N)C[CH]C1=O + [H] | 391

**NCCC=CC(=O)CCO**

C-N: [NH2] + [CH2]CC=CC(=O)CCO | 361
C-C: [CH2]N + [CH2]C=CC(=O)CCO | 274
C-C: [CH2]CN + [CH]=CC(=O)CCO | 429
C-C: [CH]=CCCN + O=[C]CCO | 410
C-C: NCCC=C[C]=O + [CH2]CO | 359
C-C: [CH2]C(=O)C=CCCN + [CH2]O | 351
C-O: [CH2]CC(=O)C=CCCN + [OH] | 402
N-H: [NH]CCC=CC(=O)CCO + [H] | 420
C-H: N[CH]CC=CC(=O)CCO + [H] | 383
C-H: NC[CH]C=CC(=O)CCO + [H] | 352
C-H: NCC[C]=CC(=O)CCO + [H] | 446
C-H: NCCC=[C]C(=O)CCO + [H] | 454
C-H: NCCC=CC(=O)[CH]CO + [H] | 395
C-H: NCCC=CC(=O)C[CH]O + [H] | 398
O-H: NCCC=CC(=O)CC[O] + [H] | 453

**CCOc1cccc(C(=O)Oc2cccc(C#N)n2)c1**

C-C: [CH3] + [CH2]Oc1cccc(C(=O)Oc2cccc(C#N)n2)c1 | 375
C-O: [CH2]C + N#Cc1cccc(OC(=O)c2cccc([O])c2)n1 | 293
C-O: CC[O] + N#Cc1cccc(OC(=O)c2c[c]ccc2)n1 | 431
C-C: CCOc1c[c]ccc1 + N#Cc1cccc(O[C]=O)n1 | 448
C-O: CCOc1cccc([C]=O)c1 + N#Cc1cccc([O])n1 | 348
C-O: CCOc1cccc(C([O])=O)c1 + N#Cc1ccc[c]n1 | 415
C-C: CCOc1cccc(C(=O)Oc2ccc[c]n2)c1 + [C]#N | 529
C-H: [CH2]COc1cccc(C(=O)Oc2cccc(C#N)n2)c1 + [H] | 431
C-H: C[CH]Oc1cccc(C(=O)Oc2cccc(C#N)n2)c1 + [H] | 404
C-H: CCOc1[c]ccc(C(=O)Oc2cccc(C#N)n2)c1 + [H] | 474
C-H: CCOc1c[c]cc(C(=O)Oc2cccc(C#N)n2)c1 + [H] | 473
C-H: CCOc1cc[c]c(C(=O)Oc2cccc(C#N)n2)c1 + [H] | 481
C-H: CCOc1cccc(C(=O)Oc2[c]ccc(C#N)n2)c1 + [H] | 477
C-H: CCOc1cccc(C(=O)Oc2c[c]cc(C#N)n2)c1 + [H] | 475
C-H: CCOc1cccc(C(=O)Oc2cc[c]c(C#N)n2)c1 + [H] | 484
C-H: CCOc1[c]c(C(=O)Oc2cccc(C#N)n2)ccc1 + [H] | 476

**COCCC(C)C#N**

C-O: [CH3] + CC(C#N)CC[O] | 354
C-O: C[O] + [CH2]CC(C)C#N | 364
C-C: [CH2]OC + [CH2]C(C)C#N | 374
C-C: [CH2]COC + C[CH]C#N | 348
C-C: COCC[CH]C#N + [CH3] | 347
C-C: C[CH]CCOC + [C]#N | 506
C-H: [CH2]OCCC(C)C#N + [H] | 405
C-H: CO[CH]CC(C)C#N + [H] | 399
C-H: COC[CH]C(C)C#N + [H] | 426
C-H: COCC[C](C)C#N + [H] | 381
C-H: [CH2]C(C#N)CCOC + [H] | 431

**CSC1CCC([Si](C)(C)C)NC1**

C-S: [CH3] + C[Si](C)(C)C1CCC([S])CN1 | 307
C-S: C[S] + C[Si](C)(C)C1CC[CH]CN1 | 307
C-Si: CSC1CCC([Si](C)C)NC1 + [CH3] | 386
C-H: [CH2]SC1CCC([Si](C)(C)C)NC1 + [H] | 390
C-H: CS[C]1CCC([Si](C)(C)C)NC1 + [H] | 389
C-H: CSC1[CH]CC([Si](C)(C)C)NC1 + [H] | 409
C-H: CSC1C[CH]C([Si](C)(C)C)NC1 + [H] | 413
C-H: CSC1CC[C]([Si](C)(C)C)NC1 + [H] | 361
C-H: [CH2][Si](C)(C)C1CCC(SC)CN1 + [H] | 422
N-H: CSC1CCC([Si](C)(C)C)[N]C1 + [H] | 396
C-H: CSC1[CH]NC([Si](C)(C)C)CC1 + [H] | 379

**CSN1CCC(Cl)CC1=O**

C-S: [CH3] + O=C1CC(Cl)CCN1[S] | 278
N-S: C[S] + O=C1CC(Cl)CC[N]1 | 298
C-Cl: CSN1CC[CH]CC1=O + [Cl] | 356
C-H: [CH2]SN1CCC(Cl)CC1=O + [H] | 401
C-H: CSN1[CH]CC(Cl)CC1=O + [H] | 387
C-H: CSN1C[CH]C(Cl)CC1=O + [H] | 415
C-H: CSN1CC[C](Cl)CC1=O + [H] | 406
C-H: CSN1CCC(Cl)[CH]C1=O + [H] | 399